Computed vibrations (isolated molecules, harmonic)

CC(C)(C[Si](C)(C)C)O/N=C\[C@H](O)C[C@H]1N[C@H](Br)C[C@@H]1O, C14H29BrN2O3Si

Frequencies (harmonic, cm-1): 7, 14, 23, 37, 52, 61, 78, 94, 121, 122, 136, 137, 150, 165, 184, 188, 198, 203, 213, 225, 233, 240, 243, 247, 274, 278, 298, 326, 341, 361, 372, 413, 448, 465, 467, 473, 489, 528, 545, 572, 594, 617, 666, 671, 682, 689, 705, 708, 735, 757, 778, 805, 812, 833, 850, 861, 866, 867, 872, 879, 913, 930, 942, 960, 964, 982, 996, 1008, 1016, 1059, 1080, 1089, 1115, 1128, 1131, 1144, 1176, 1196, 1220, 1232, 1246, 1256, 1278, 1289, 1290, 1295, 1302, 1307, 1312, 1325, 1334, 1338, 1346, 1376, 1401, 1402, 1413, 1414, 1440, 1454, 1456, 1458, 1460, 1461, 1467, 1471, 1472, 1476, 1476, 1483, 1489, 1498, 1501, 1520, 1683, 3006, 3025, 3027, 3028, 3033, 3040, 3047, 3052, 3055, 3056, 3071, 3098, 3103, 3107, 3107, 3110, 3111, 3118, 3118, 3120, 3125, 3135, 3142, 3156, 3172, 3182, 3582, 3739, 3749
Zero-point energy: 267.5 kcal/mol
Entropy at 298.15 K (vibrations below 60 cm^-1 counted as 60): 725.8 J/(mol K)
Rotational constants (GHz): 0.349, 0.109, 0.095

O=C(N[C@@H]1C[C@@H]2CC[C@@H]2C1)NC1(B(O)O)CCCCC1, C14H25BN2O3

Frequencies (harmonic, cm-1): 13, 37, 41, 67, 91, 99, 106, 138, 160, 168, 217, 246, 263, 292, 302, 317, 340, 352, 369, 379, 390, 413, 443, 463, 479, 497, 500, 543, 582, 629, 633, 662, 684, 714, 763, 772, 782, 805, 831, 837, 852, 870, 872, 897, 902, 916, 931, 940, 956, 957, 986, 998, 1009, 1029, 1043, 1049, 1060, 1089, 1091, 1107, 1109, 1122, 1138, 1157, 1163, 1177, 1194, 1210, 1218, 1232, 1236, 1252, 1260, 1265, 1281, 1284, 1289, 1298, 1309, 1314, 1334, 1346, 1351, 1352, 1363, 1375, 1382, 1389, 1393, 1412, 1432, 1439, 1479, 1485, 1486, 1492, 1495, 1502, 1505, 1508, 1514, 1519, 1566, 1704, 2967, 2999, 3013, 3022, 3042, 3049, 3052, 3056, 3062, 3062, 3064, 3075, 3077, 3078, 3093, 3105, 3106, 3109, 3110, 3114, 3127, 3456, 3642, 3655, 3840
Zero-point energy: 249.1 kcal/mol
Entropy at 298.15 K (vibrations below 60 cm^-1 counted as 60): 584.0 J/(mol K)
Rotational constants (GHz): 0.517, 0.225, 0.193

O=C(O)[C@H]1C[C@H](c2ccccc2)CCC1=O, C13H14O3

Frequencies (harmonic, cm-1): 32, 34, 52, 84, 93, 141, 166, 222, 260, 287, 314, 388, 411, 429, 461, 478, 506, 548, 579, 613, 628, 658, 712, 715, 733, 773, 782, 809, 859, 859, 898, 924, 933, 971, 988, 997, 1006, 1019, 1042, 1051, 1087, 1104, 1120, 1155, 1172, 1174, 1186, 1201, 1231, 1255, 1264, 1274, 1306, 1309, 1337, 1347, 1358, 1364, 1371, 1392, 1410, 1481, 1482, 1490, 1502, 1534, 1632, 1654, 1780, 1816, 3030, 3034, 3041, 3050, 3073, 3092, 3108, 3125, 3170, 3172, 3186, 3195, 3208, 3766
Zero-point energy: 155.1 kcal/mol
Entropy at 298.15 K (vibrations below 60 cm^-1 counted as 60): 493.3 J/(mol K)
Rotational constants (GHz): 1.140, 0.302, 0.265

O=C(O)[C@H]1C[C@@H](c2ccccc2)CCC1=O, C13H14O3

Frequencies (harmonic, cm-1): 31, 35, 65, 84, 113, 154, 192, 248, 276, 301, 317, 339, 405, 410, 445, 483, 533, 574, 612, 628, 659, 712, 713, 738, 774, 784, 831, 857, 862, 868, 907, 918, 929, 987, 997, 1006, 1007, 1019, 1051, 1064, 1087, 1093, 1112, 1132, 1168, 1175, 1202, 1216, 1242, 1263, 1276, 1286, 1303, 1312, 1345, 1348, 1361, 1376, 1395, 1402, 1470, 1479, 1489, 1493, 1506, 1534, 1633, 1654, 1745, 1829, 3009, 3031, 3037, 3042, 3047, 3098, 3118, 3125, 3170, 3171, 3188, 3197, 3209, 3450
Zero-point energy: 155.5 kcal/mol
Entropy at 298.15 K (vibrations below 60 cm^-1 counted as 60): 487.6 J/(mol K)
Rotational constants (GHz): 1.083, 0.279, 0.251